# Computed electron affinities of radicals (isolated molecules, 298.15 K, machine-learned potential, ±0.5 kcal/mol)

radical,anion,electron affinity (kcal/mol)
CC(F)CC[NH],CC(F)CC[NH-],22.5
[NH]C=CC=CC(=O)O,[NH-]C=CC=CC(=O)O,54.9
NC=CC=CC([O])=O,NC=CC=CC(=O)[O-],74.6